Bonds broken and formed, computed (gas phase, 298.15 K, bond dissociation enthalpies in kcal/mol, from a machine-learned potential, ±0.7 kcal/mol):

CC(=O)Nc1nc(Cc2ccccc2)cs1 + ClCl → Cl + CC(=O)Nc1nc(C(Cl)c2ccccc2)cs1: ΔH -27.6 kcal/mol
  broken: H-C in CC(=O)Nc1nc(Cc2ccccc2)cs1 81.6, Cl-Cl in ClCl 57.8
  formed: H-Cl in Cl 103.0, C-Cl in CC(=O)Nc1nc(C(Cl)c2ccccc2)cs1 64.0